Bond lengths and angles (calculated, gas phase, atoms numbered as in the SMILES, hydrogens last)

C[Si](C)(CO)[C@H]1OCCC[C@H]1C[C@@]1(F)OCC[C@H]1B(O)O

bond: length (Å)
C1-Si2: 1.862
Si2-C3: 1.867
Si2-C4: 1.886
C4-O5: 1.437
Si2-C6: 1.900
C6-O7: 1.432
O7-C8: 1.421
C8-C9: 1.518
C9-C10: 1.526
C10-C11: 1.535
C11-C12: 1.531
C12-C13: 1.512
C13-F14: 1.403
C13-O15: 1.395
O15-C16: 1.444
C16-C17: 1.537
C17-C18: 1.547
C18-B19: 1.583
B19-O20: 1.359
B19-O21: 1.365
C11-C6: 1.535
C18-C13: 1.521
C1-H22: 1.091
C1-H23: 1.090
C1-H24: 1.091
C3-H25: 1.091
C3-H26: 1.092
C3-H27: 1.091
C4-H28: 1.094
C4-H29: 1.094
O5-H30: 0.958
C6-H31: 1.105
C8-H32: 1.089
C8-H33: 1.098
C9-H34: 1.092
C9-H35: 1.091
C10-H36: 1.094
C10-H37: 1.088
C11-H38: 1.096
C12-H39: 1.090
C12-H40: 1.090
C16-H41: 1.088
C16-H42: 1.088
C17-H43: 1.088
C17-H44: 1.087
C18-H45: 1.088
O20-H46: 0.961
O21-H47: 0.964

angle: value (degrees)
C1-Si2-C3: 110.7
C1-Si2-C4: 107.9
C1-Si2-C6: 107.4
C3-Si2-C4: 110.6
C3-Si2-C6: 110.3
C4-Si2-C6: 109.9
Si2-C4-O5: 106.6
Si2-C6-O7: 106.0
Si2-C6-C11: 119.7
O7-C6-C11: 110.9
C6-O7-C8: 111.7
O7-C8-C9: 111.5
C8-C9-C10: 110.1
C9-C10-C11: 110.9

C[Si](C)(CO)[C@H]1c2cnccc2[C@H]1CO

bond: length (Å)
C1-Si2: 1.868
Si2-C3: 1.863
Si2-C4: 1.892
C4-O5: 1.438
Si2-C6: 1.884
C6-C7: 1.526
C7:C8: 1.382
C8:N9: 1.344
N9:C10: 1.338
C10:C11: 1.401
C11:C12: 1.380
C12-C13: 1.516
C13-C14: 1.516
C14-O15: 1.409
C13-C6: 1.594
C12:C7: 1.387
C1-H16: 1.091
C1-H17: 1.091
C1-H18: 1.091
C3-H19: 1.089
C3-H20: 1.091
C3-H21: 1.091
C4-H22: 1.095
C4-H23: 1.095
O5-H24: 0.959
C6-H25: 1.095
C8-H26: 1.083
C10-H27: 1.083
C11-H28: 1.081
C13-H29: 1.091
C14-H30: 1.094
C14-H31: 1.091
O15-H32: 0.967

angle: value (degrees)
C1-Si2-C3: 110.5
C1-Si2-C4: 106.0
C1-Si2-C6: 105.8
C3-Si2-C4: 108.9
C3-Si2-C6: 113.5
C4-Si2-C6: 111.8
Si2-C4-O5: 110.1
Si2-C6-C7: 112.8
Si2-C6-C13: 125.5
C7-C6-C13: 85.6
C6-C7-C8: 145.6
C6-C7-C12: 94.0
C8-C7-C12: 120.4
C7-C8-N9: 119.7